**Calculated vibrations (gas phase, harmonic)**

Clc1cc(C2CC2)ccn1, C8H8ClN:

Frequencies (harmonic, cm-1): 53, 154, 164, 183, 264, 341, 401, 441, 459, 555, 623, 722, 744, 788, 828, 835, 846, 882, 933, 948, 988, 1005, 1054, 1069, 1080, 1113, 1133, 1156, 1208, 1214, 1253, 1275, 1320, 1388, 1438, 1478, 1507, 1520, 1597, 1643, 3149, 3152, 3179, 3181, 3200, 3210, 3236, 3249
Zero-point energy: 88.9 kcal/mol
Entropy at 298.15 K (vibrations below 60 cm^-1 counted as 60): 384.6 J/(mol K)
Rotational constants (GHz): 2.871, 0.627, 0.536

OCCC[C@@H](O)[C@@H](O)c1ccncc1, C10H15NO3:

Frequencies (harmonic, cm-1): 36, 43, 64, 99, 107, 177, 192, 218, 269, 289, 316, 335, 350, 385, 421, 456, 486, 493, 537, 600, 676, 710, 729, 766, 799, 815, 850, 866, 885, 921, 947, 978, 1002, 1008, 1018, 1049, 1072, 1091, 1098, 1112, 1116, 1142, 1186, 1222, 1242, 1244, 1253, 1275, 1291, 1299, 1350, 1360, 1387, 1394, 1400, 1410, 1422, 1439, 1447, 1455, 1473, 1480, 1515, 1531, 1611, 1648, 2987, 3013, 3028, 3046, 3059, 3067, 3082, 3113, 3165, 3173, 3183, 3217, 3663, 3767, 3845
Zero-point energy: 154.8 kcal/mol
Entropy at 298.15 K (vibrations below 60 cm^-1 counted as 60): 484.4 J/(mol K)
Rotational constants (GHz): 1.158, 0.396, 0.363

C=C[C@@H](S/C=C/C1CCC1)c1ccccc1, C15H18S:

Frequencies (harmonic, cm-1): 21, 32, 38, 45, 79, 88, 110, 135, 162, 200, 229, 250, 285, 336, 362, 395, 405, 410, 462, 522, 578, 626, 636, 673, 709, 752, 778, 784, 799, 827, 852, 857, 860, 913, 929, 935, 938, 950, 967, 983, 987, 991, 1006, 1012, 1019, 1039, 1050, 1096, 1109, 1147, 1172, 1174, 1194, 1200, 1204, 1225, 1240, 1256, 1257, 1262, 1282, 1284, 1287, 1315, 1321, 1340, 1368, 1371, 1457, 1482, 1489, 1491, 1516, 1532, 1633, 1652, 1660, 1682, 3053, 3056, 3061, 3068, 3068, 3115, 3119, 3132, 3135, 3142, 3148, 3165, 3174, 3178, 3188, 3197, 3208, 3238
Zero-point energy: 180.3 kcal/mol
Entropy at 298.15 K (vibrations below 60 cm^-1 counted as 60): 541.7 J/(mol K)
Rotational constants (GHz): 1.235, 0.171, 0.166

CSc1nn[nH]n1, C2H4N4S:

Frequencies (harmonic, cm-1): 62, 168, 195, 266, 368, 500, 587, 722, 738, 747, 988, 1001, 1017, 1054, 1154, 1168, 1245, 1301, 1366, 1420, 1470, 1486, 1498, 3066, 3164, 3170, 3663
Zero-point energy: 48.0 kcal/mol
Entropy at 298.15 K (vibrations below 60 cm^-1 counted as 60): 343.2 J/(mol K)
Rotational constants (GHz): 6.211, 1.640, 1.308

NN[C@@H]1COC[C@@]2(SCc3cc[nH]c3)CCCC[C@@H]12, C14H23N3OS:

Frequencies (harmonic, cm-1): 33, 47, 64, 74, 103, 110, 137, 160, 177, 212, 237, 241, 294, 299, 327, 337, 347, 362, 376, 408, 430, 432, 472, 478, 500, 526, 570, 616, 632, 638, 694, 713, 715, 745, 792, 800, 818, 839, 863, 865, 874, 890, 904, 922, 932, 945, 976, 982, 989, 1013, 1049, 1060, 1075, 1080, 1089, 1102, 1130, 1136, 1148, 1156, 1163, 1168, 1181, 1204, 1209, 1228, 1260, 1267, 1287, 1295, 1302, 1310, 1316, 1324, 1336, 1341, 1356, 1370, 1379, 1384, 1392, 1401, 1406, 1423, 1427, 1471, 1476, 1483, 1492, 1493, 1494, 1507, 1509, 1526, 1528, 1612, 1682, 2953, 2985, 3027, 3028, 3033, 3037, 3042, 3046, 3055, 3070, 3071, 3077, 3091, 3094, 3100, 3111, 3248, 3254, 3274, 3426, 3554, 3570, 3694
Zero-point energy: 231.3 kcal/mol
Entropy at 298.15 K (vibrations below 60 cm^-1 counted as 60): 562.6 J/(mol K)
Rotational constants (GHz): 0.469, 0.298, 0.233

NN[C@@H]1COC[C@]2(SCc3cc[nH]c3)CCCC[C@@H]12, C14H23N3OS:

Frequencies (harmonic, cm-1): 18, 30, 50, 75, 92, 106, 131, 154, 182, 196, 223, 241, 278, 293, 303, 327, 345, 356, 381, 406, 419, 455, 471, 480, 496, 542, 575, 623, 638, 641, 660, 705, 711, 758, 776, 799, 807, 856, 860, 864, 892, 904, 912, 923, 946, 958, 978, 984, 993, 1001, 1038, 1061, 1079, 1088, 1098, 1108, 1118, 1141, 1143, 1149, 1160, 1169, 1179, 1183, 1212, 1225, 1253, 1275, 1278, 1294, 1295, 1309, 1318, 1320, 1328, 1342, 1351, 1368, 1376, 1381, 1391, 1400, 1405, 1419, 1430, 1476, 1478, 1490, 1491, 1494, 1504, 1505, 1507, 1514, 1528, 1616, 1673, 2963, 2986, 2999, 3010, 3012, 3016, 3041, 3042, 3057, 3057, 3067, 3074, 3090, 3105, 3108, 3124, 3246, 3263, 3273, 3457, 3498, 3579, 3698
Zero-point energy: 230.9 kcal/mol
Entropy at 298.15 K (vibrations below 60 cm^-1 counted as 60): 568.3 J/(mol K)
Rotational constants (GHz): 0.619, 0.202, 0.177